**Electron affinities of radicals, calculated (isolated molecules, 298.15 K, ±0.5 kcal/mol)**

radical,anion,electron affinity (kcal/mol)
N#Cc1cncc(C([O])=O)c1,N#Cc1cncc(C(=O)[O-])c1,99.7
N#Cc1cncc([NH])c1,N#Cc1cncc([NH-])c1,58.8
N#Cc1cncc([O])c1,N#Cc1cncc([O-])c1,75.2
[NH]C(=O)c1cncc(-c2ccccc2)c1,[NH-]C(=O)c1cncc(-c2ccccc2)c1,76.6
[NH]C(=O)c1cncc(C(=O)O)c1,[NH-]C(=O)c1cncc(C(=O)O)c1,80.6
NC(=O)c1cncc(C([O])=O)c1,NC(=O)c1cncc(C(=O)[O-])c1,95.1